Calculated proton affinities (isolated molecules, 298.15 K, ±0.5 kcal/mol)

**CN(C)CC(C)(C)CN**

ion formed	atom	proton affinity (kcal/mol)
C[NH+](C)CC(C)(C)CN	N	243.9
CN(C)CC(C)(C)C[NH3+]	N	234.2

**O=[N+]([O-])COCC1CC1**

ion formed	atom	proton affinity (kcal/mol)
O=[N+]([O-])C[OH+]CC1CC1	O	185.0

**C=CCSCOC**

ion formed	atom	proton affinity (kcal/mol)
C=CC[SH+]COC	S	200.1
C=CCSC[OH+]C	O	199.0

**CSCS(=O)(=O)O**

ion formed	atom	proton affinity (kcal/mol)
C[SH+]CS(=O)(=O)O	S	187.4
CSCS(=O)(O)=[OH+]	O	184.3
CSCS(=O)(=O)[OH2+]	O	170.1

**OCCc1nnon1**

ion formed	atom	proton affinity (kcal/mol)
OCCc1non[nH+]1	N	191.9
OCCc1nno[nH+]1	N	188.8
[OH2+]CCc1nnon1	O	187.6
OCCc1n[nH+]on1	N	174.7